Relaxed molecules, calculated positions (Å). Atoms in no particular order

Positions:
H1 1.221 -0.429 -2.670
C2 0.593 -0.812 0.461
F3 2.712 0.523 -1.737
H4 -1.415 0.653 2.523
O5 -2.477 -0.585 0.116
C6 1.685 -0.417 -1.684
N7 -2.149 0.486 0.580
O8 -2.687 1.564 0.380
C9 0.709 -0.051 -0.624
H10 2.135 -1.389 -1.486
H11 1.178 -1.709 0.604
O12 -0.240 -0.624 1.528
C13 -0.972 0.536 1.541
H14 0.114 0.837 -0.786
H15 -0.407 1.419 1.253

Bonds of each atom but hydrogen, with their lengths:
C2: C9 1.330, H11 1.080, O12 1.367
F3: C6 1.393
O5: N7 1.212
C6: H1 1.090, F3 1.393, C9 1.487, H10 1.089
N7: O5 1.212, O8 1.221, C13 1.520
O8: N7 1.221
C9: C2 1.330, C6 1.487, H14 1.081
O12: C2 1.367, C13 1.372
C13: H4 1.084, N7 1.520, O12 1.372, H15 1.087

Double bonds: C2=C9, N7=O8

C2=C9 E: O12 and C6 on opposite sides

SMILES: O=[N+]([O-])CO/C=C/CF

Atoms in the order of the SMILES: O8, N7, O5, C13, O12, C2, C9, C6, F3


Positions:
H1 1.032 0.254 -2.569
O2 -0.809 0.813 -1.347
H3 0.572 -1.325 0.493
H4 -1.374 0.973 1.212
O5 1.218 -0.083 -1.683
C6 -0.911 -0.019 1.323
C7 0.319 -0.267 0.486
O8 -1.358 -0.841 2.081
H9 1.162 0.272 0.927
C10 0.150 0.222 -0.925

Bonds of each atom but hydrogen, with their lengths:
O2: C10 1.203
O5: H1 0.966, C10 1.345
C6: H4 1.100, C7 1.508, O8 1.204
C7: H3 1.088, C6 1.508, H9 1.093, C10 1.503
O8: C6 1.204
C10: O2 1.203, O5 1.345, C7 1.503

Double bonds: O2=C10, C6=O8

SMILES: O=CCC(=O)O

Atoms in the order of the SMILES: O8, C6, C7, C10, O2, O5


Positions:
N1 -0.223 1.369 -0.678
H2 -0.130 -1.557 0.722
H3 -0.030 1.684 -1.626
C4 0.886 -0.633 -1.536
H5 1.003 -0.408 1.376
O6 -1.384 -0.681 2.726
O7 -1.463 1.257 1.650
H8 -1.091 1.618 0.812
C9 0.047 -0.490 0.851
C10 -1.016 0.020 1.824
C11 0.194 0.187 -0.482
H12 1.871 -0.946 -1.185
F13 1.042 0.100 -2.689
H14 0.294 -1.520 -1.765

Bonds of each atom but hydrogen, with their lengths:
N1: H3 1.017, C11 1.269
C4: C11 1.504, H12 1.092, F13 1.375, H14 1.091
O6: C10 1.200
O7: H8 0.985, C10 1.327
C9: H2 1.089, H5 1.094, C10 1.529, C11 1.502
C10: O6 1.200, O7 1.327, C9 1.529
C11: N1 1.269, C4 1.504, C9 1.502
F13: C4 1.375

Double bonds: N1=C11, O6=C10

SMILES: N=C(CF)CC(=O)O

Atoms in the order of the SMILES: N1, C11, C4, F13, C9, C10, O6, O7


Positions:
H1 -0.039 2.687 -0.579
C2 -1.592 -0.294 2.338
H3 -1.647 2.071 1.198
O4 -1.238 0.055 1.018
H5 -0.743 -0.168 3.016
S6 2.227 0.786 -0.218
C7 1.451 -2.163 -1.045
C8 1.247 -1.170 -2.172
C9 -0.824 1.399 0.931
H10 0.775 -1.676 -3.011
C11 0.735 0.732 -0.875
H12 2.203 -0.749 -2.474
O13 0.328 -0.149 -1.788
O14 2.216 -3.086 -1.143
C15 -0.387 1.659 -0.498
H16 -1.894 -1.337 2.329
H17 0.013 1.583 1.611
H18 -2.423 0.319 2.697
H19 -1.224 1.503 -1.177
H20 0.819 -2.005 -0.155

Bonds of each atom but hydrogen, with their lengths:
C2: O4 1.411, H5 1.094, H16 1.086, H18 1.093
O4: C2 1.411, C9 1.409
S6: C11 1.631
C7: C8 1.516, O14 1.203, H20 1.103
C8: C7 1.516, H10 1.088, H12 1.087, O13 1.426
C9: H3 1.096, O4 1.409, C15 1.517, H17 1.094
C11: S6 1.631, O13 1.332, C15 1.503
O13: C8 1.426, C11 1.332
O14: C7 1.203
C15: H1 1.088, C9 1.517, C11 1.503, H19 1.089

Double bonds: S6=C11, C7=O14

SMILES: COCCC(=S)OCC=O

Atoms in the order of the SMILES: C2, O4, C9, C15, C11, S6, O13, C8, C7, O14


Positions:
C1 0.663 -0.205 -0.811
H2 1.117 0.703 -0.407
H3 -0.259 -0.764 -2.708
C4 1.749 -1.280 -1.045
H5 -1.993 0.733 -1.053
H6 -0.253 -0.391 3.486
C7 0.517 -0.088 -2.345
H8 1.305 -2.277 -1.059
H9 0.263 2.562 2.084
H10 0.514 -1.677 1.597
H11 2.616 -1.284 -0.389
H12 2.076 -1.439 -3.283
C13 -1.518 1.021 2.367
H14 2.695 0.034 -2.517
C15 -0.565 -0.565 0.022
C16 -0.595 -0.147 2.489
H17 -2.357 0.911 3.059
C18 1.917 -0.726 -2.478
C19 -1.597 0.516 -0.067
H20 -0.979 -1.480 -0.420
H21 -2.756 2.014 0.841
C22 -0.173 -0.854 1.438
S23 -0.715 2.549 2.997
H24 0.357 0.900 -2.772
C25 -2.025 1.228 0.977

Bonds of each atom but hydrogen, with their lengths:
C1: H2 1.093, C4 1.546, C7 1.545, C15 1.527
C4: C1 1.546, H8 1.091, H11 1.087, C18 1.546
C7: C1 1.545, H3 1.091, C18 1.544, H24 1.088
C13: C16 1.494, H17 1.093, S23 1.838, C25 1.494
C15: C1 1.527, C19 1.497, H20 1.097, C22 1.497
C16: H6 1.082, C13 1.494, C22 1.335
C18: C4 1.546, C7 1.544, H12 1.087, H14 1.088
C19: H5 1.084, C15 1.497, C25 1.334
C22: H10 1.084, C15 1.497, C16 1.335
S23: H9 1.338, C13 1.838
C25: C13 1.494, C19 1.334, H21 1.082

Double bonds: C16=C22, C19=C25

C15 [C@@H]: H20, C1, C22 clockwise seen from C19

SMILES: S[C@H]1C=C[C@@H](C2CCC2)C=C1

Atoms in the order of the SMILES: S23, C13, C25, C19, C15, C1, C7, C18, C4, C22, C16


Positions:
H1 -1.290 -1.060 -1.304
O2 1.843 0.138 2.765
C3 2.211 -0.880 0.631
H4 0.884 0.149 2.687
C5 -1.016 -0.106 -0.861
O6 -0.829 0.569 1.386
O7 -1.449 -1.469 0.981
C8 -2.908 0.817 -2.150
H9 -1.782 1.947 -0.764
H10 1.906 1.211 0.985
C11 2.372 0.353 1.468
H12 3.431 0.566 1.604
C13 -1.947 0.993 -1.248
H14 -3.064 -0.140 -2.629
N15 -1.113 -0.352 0.634
H16 -3.560 1.630 -2.433
S17 0.681 0.358 -1.271
H18 2.684 -1.774 1.024
H19 1.432 -1.953 -1.004
C20 1.513 -0.999 -0.503

Bonds of each atom but hydrogen, with their lengths:
O2: H4 0.962, C11 1.417
C3: C11 1.499, H18 1.085, C20 1.337
C5: H1 1.087, C13 1.491, N15 1.518, S17 1.806
O6: N15 1.222
O7: N15 1.217
C8: C13 1.330, H14 1.081, H16 1.080
C11: O2 1.417, C3 1.499, H10 1.089, H12 1.089
C13: C5 1.491, C8 1.330, H9 1.082
N15: C5 1.518, O6 1.222, O7 1.217
S17: C5 1.806, C20 1.767
C20: C3 1.337, S17 1.767, H19 1.081

Double bonds: C3=C20, O7=N15, C8=C13

C5 [C@@H]: H1, S17, N15 clockwise seen from C13
C20=C3 Z: S17 and C11 on the same side

SMILES: C=C[C@@H](S/C=C\CO)[N+](=O)[O-]

Atoms in the order of the SMILES: C8, C13, C5, S17, C20, C3, C11, O2, N15, O7, O6


Positions:
C1 -1.565 -0.904 -1.634
C2 0.936 -0.070 1.155
H3 -0.125 1.828 1.475
H4 -1.561 -0.426 -5.008
C5 0.256 0.996 2.068
C6 2.282 0.627 1.406
H7 2.487 1.339 0.610
C8 1.656 1.303 2.646
H9 1.839 0.727 3.550
H10 -0.518 0.645 2.744
H11 -2.543 -1.374 -1.604
C12 -1.583 -1.257 0.724
H13 3.153 -0.006 1.554
C14 -1.883 -0.715 -4.020
H15 -0.140 -0.035 -3.033
H16 0.877 -1.051 1.629
N17 -2.105 -1.648 1.682
H18 1.902 2.346 2.829
H19 -2.853 -1.185 -3.926
C20 -1.107 -0.502 -2.946
C21 0.439 -0.153 -0.257
O22 1.072 0.283 -1.196
C23 -0.918 -0.767 -0.449

Bonds of each atom but hydrogen, with their lengths:
C1: H11 1.085, C20 1.447, C23 1.357
C2: C5 1.560, C6 1.536, H16 1.091, C21 1.499
C5: C2 1.560, H3 1.090, C8 1.545, H10 1.086
C6: C2 1.536, H7 1.087, C8 1.545, H13 1.087
C8: C5 1.545, C6 1.545, H9 1.087, H18 1.087
C12: N17 1.159, C23 1.435
C14: H4 1.079, H19 1.082, C20 1.342
N17: C12 1.159
C20: C1 1.447, C14 1.342, H15 1.077
C21: C2 1.499, O22 1.213, C23 1.502
O22: C21 1.213
C23: C1 1.357, C12 1.435, C21 1.502

Double bonds: C1=C23, C14=C20, C21=O22
Triple bond: C12#N17

C1=C23 Z: C20 and C21 on the same side

SMILES: C=C/C=C(/C#N)C(=O)C1CCC1

Atoms in the order of the SMILES: C14, C20, C1, C23, C12, N17, C21, O22, C2, C5, C8, C6


Positions:
C1 0.655 0.523 0.269
N2 2.217 1.377 -1.684
H3 -0.653 -0.425 -1.201
H4 1.843 -1.269 -1.837
C5 -1.606 3.524 0.656
H6 -0.621 -2.900 1.112
C7 -0.681 2.711 -0.055
H8 0.478 -2.280 -2.345
H9 -0.995 -0.785 0.499
H10 1.859 -2.999 -1.495
H11 0.437 -3.930 0.142
C12 -0.234 1.657 0.690
H13 -0.350 2.902 -1.065
O14 1.412 0.086 1.367
H15 -1.023 -3.238 -0.585
C16 -1.833 3.062 1.921
C17 1.225 -2.117 -1.558
C18 -0.198 -0.669 -0.234
N19 0.593 -1.889 -0.262
C20 -0.203 -3.049 0.119
C21 1.546 1.009 -0.816
S22 -0.925 1.651 2.263
H23 -2.463 3.492 2.681
H24 1.589 -0.851 1.166
H25 -2.067 4.411 0.253

Bonds of each atom but hydrogen, with their lengths:
C1: C12 1.501, O14 1.403, C18 1.550, C21 1.486
N2: C21 1.157
C5: C7 1.422, C16 1.366, H25 1.078
C7: C5 1.422, C12 1.366, H13 1.080
C12: C1 1.501, C7 1.366, S22 1.718
O14: C1 1.403, H24 0.975
C16: C5 1.366, S22 1.712, H23 1.077
C17: H4 1.086, H8 1.097, H10 1.088, N19 1.460
C18: C1 1.550, H3 1.096, H9 1.089, N19 1.454
N19: C17 1.460, C18 1.454, C20 1.458
C20: H6 1.088, H11 1.089, H15 1.097, N19 1.458
C21: C1 1.486, N2 1.157
S22: C12 1.718, C16 1.712

Triple bond: N2#C21
Aromatic bonds: C5:C7, C5:C16, C7:C12, C12:S22, C16:S22

SMILES: CN(C)C[C@@](O)(C#N)c1cccs1

Atoms in the order of the SMILES: C20, N19, C17, C18, C1, O14, C21, N2, C12, C7, C5, C16, S22